Computed conformers (isolated molecules, atoms numbered as in the SMILES, hydrogens last, machine-learned potential, ±0.1 kcal/mol)

**COCc1ccc([C@H]2CO2)s1**

{"conformer": "1", "shape": "C1-O2-C3-C4 65°; O2-C3-C4-C5 -124°; C6-C7-C8-C9 133°", "delta_e_kcal_per_mol": 0.00}
{"conformer": "2", "shape": "C1-O2-C3-C4 66°; O2-C3-C4-C5 -127°; C6-C7-C8-C9 -60°", "delta_e_kcal_per_mol": 0.42}
{"conformer": "3", "shape": "C1-O2-C3-C4 -65°; O2-C3-C4-C5 -65°; C6-C7-C8-C9 -57°", "delta_e_kcal_per_mol": 1.30}
{"conformer": "4", "shape": "C1-O2-C3-C4 66°; O2-C3-C4-C5 65°; C6-C7-C8-C9 -57°", "delta_e_kcal_per_mol": 1.30}
{"conformer": "5", "shape": "C1-O2-C3-C4 -179°; O2-C3-C4-C5 -1°; C6-C7-C8-C9 136°", "delta_e_kcal_per_mol": 1.57}

**COCc1ccc(CC#N)s1**

{"conformer": "1", "shape": "C1-O2-C3-C4 -67°; O2-C3-C4-C5 130°; C6-C7-C8-C9 -102°", "delta_e_kcal_per_mol": 0.00}
{"conformer": "2", "shape": "C1-O2-C3-C4 66°; O2-C3-C4-C5 -127°; C6-C7-C8-C9 -113°", "delta_e_kcal_per_mol": 0.04}
{"conformer": "3", "shape": "C1-O2-C3-C4 66°; O2-C3-C4-C5 63°; C6-C7-C8-C9 112°", "delta_e_kcal_per_mol": 0.86}
{"conformer": "4", "shape": "C1-O2-C3-C4 178°; O2-C3-C4-C5 -7°; C6-C7-C8-C9 118°", "delta_e_kcal_per_mol": 1.44}